Reaction energies, calculated (gas phase, 298.15 K, machine-learned potential, ±2 kJ/mol)

reaction: type; ΔH (kJ/mol)
- ClC1C=CC=CC=C1 + bromine (BrBr) → ClC1C=CC(Br)C(Br)C=C1: addition of bromine to the C=C bond; -65.5
- ClC1C=CC=CC=C1 + bromine (BrBr) → ClC1C=CC=CC(Br)C1Br: addition of bromine to the C=C bond; -88.9
- ClC1C=CC=CC=C1 + hydrogen ([H][H]) → ClC1C=CCCC=C1: hydrogenation of the C=C bond; -74.9
- ClC1C=CC=CC=C1 + hydrogen bromide (Br) → ClC1C=CC=CC(Br)C1: addition of hydrogen bromide to the C=C bond; -48.2